**Computed isomers (gas phase, 298.15 K)**

C12H11F3O2 (±0.3 kcal/mol):

isomer: ΔH relative to the lowest isomer listed (kcal/mol)
C=CO[C@H](/C=C/c1ccccc1)OC(F)(F)F: 0.0
C=CO[C@H](/C=C\c1ccccc1)OC(F)(F)F: 1.4

C16H27NO2S (±0.9 kcal/mol):

CCO[C@]1(C(=O)N[C@@]23CCCC[C@H]2CCC3)CCCS1: 0.0
OCCN1C[C@H]2CCO[C@]2(S[C@H]2CC[C@H]3CCC[C@H]32)C1: 45.2

C14H16ClNO (±0.3 kcal/mol):

C=C[C@@H](C[C@@H](C=C)C(N)=O)c1ccc(Cl)cc1: 0.0
C=C[C@H](C[C@@H](C=C)c1ccc(Cl)cc1)C(N)=O: 0.2

C15H18FN3O2 (±0.3 kcal/mol):

C=C(C)c1cc(C(N)=O)c2c(c1N/C=N\O)CCC[C@H]2F: 0.0
C=C(C)c1cc(C(N)=O)c2c(c1N/C=N/O)CCC[C@H]2F: 4.8

C13H22Cl2N4OSi (±0.9 kcal/mol):

CN(C)C[Si](C)(C)CC(=O)Nc1ccc(Cl)c(Cl)c1NN: 0.0
C[Si](C)(C)[C@H]1CCC[C@@H](Cl)O[C@@]1(Cl)NCc1cncnn1: 8.4

C6H10O2 (±0.4 kcal/mol):

O=C1CCC(O)CC1: 0.0
CCC(=O)CCC=O: 6.0
CC(C)(C=O)CC=O: 12.0
C=CC[C@H](C=O)OC: 37.5
C#CC[C@H](O)CCO: 45.2

C10H10F2O (±0.2 kcal/mol):

O[C@H](/C=C/c1ccccc1)C(F)F: 0.0
O[C@H](/C=C\c1ccccc1)C(F)F: 2.5

C13H21N3O3S (±0.3 kcal/mol):

O=S(=O)(Nc1[nH]nc2c1CCCCC2)[C@H]1CC[C@@H](O)C1: 0.0
O=S(=O)(Nc1[nH]nc2c1CCCCC2)[C@H]1CC[C@H](O)C1: 4.2